Computed conformers of CC(=O)/C(CCc1ccccc1)=N\O (gas phase, atoms numbered as in the SMILES, hydrogens last, ±0.4 kJ/mol)

conformer	shape	energy above the lowest (kJ/mol)
1	C1-C2-C4-C5 134°; C2-C4-C5-C6 -89°; C4-C5-C6-C7 53°; C5-C6-C7-C8 -114°; C4-N13-O14-H27 -178°	0.0
2	C1-C2-C4-C5 125°; C2-C4-C5-C6 -91°; C4-C5-C6-C7 54°; C5-C6-C7-C8 60°; C4-N13-O14-H27 -177°	0.2
3	C1-C2-C4-C5 -146°; C2-C4-C5-C6 54°; C4-C5-C6-C7 48°; C5-C6-C7-C8 65°; C4-N13-O14-H27 180°	0.4
4	C1-C2-C4-C5 151°; C2-C4-C5-C6 -68°; C4-C5-C6-C7 178°; C5-C6-C7-C8 -86°; C4-N13-O14-H27 -178°	3.0
5	C1-C2-C4-C5 108°; C2-C4-C5-C6 70°; C4-C5-C6-C7 63°; C5-C6-C7-C8 84°; C4-N13-O14-H27 -178°	3.7